Computed electron affinities of radicals (isolated molecules, 298.15 K, from a machine-learned potential, ±0.02 eV)

radical: anion; electron affinity (eV)
C=NC(=O)[CH]CC(C)=O: C=NC(=O)[CH-]CC(C)=O; 2.476
C=NC(=O)C[CH]C(C)=O: C=NC(=O)C[CH-]C(C)=O; 2.251
[CH2]C(=O)CCC(=O)N=C: C=NC(=O)CCC([CH2-])=O; 2.228
O=C([N]C(S)Cc1ccccc1)c1ccccc1: O=C([N-]C(S)Cc1ccccc1)c1ccccc1; 3.337
O=C(NC([S])Cc1ccccc1)c1ccccc1: O=C(NC([S-])Cc1ccccc1)c1ccccc1; 2.770
[NH]CC1CCCC1Br: [NH-]CC1CCCC1Br; 1.145